## Tautomers (calculated, isolated molecules, 298.15 K, ±0.016 to 0.03 eV)

tautomer A: tautomer B, ΔH (A to B) (eV), ΔG (A to B) (eV), B at equilibrium (%)
CS(=O)C1C(O)=NC(O)=C1c1ccncc1: CS(=O)C1C(=O)NC(=O)C1c1ccncc1, -0.915, -0.929, >99
CS(=O)C1C(=O)NC(=O)C1=C1C=CNC=C1: CS(=O)C1C(=O)NC(=O)C1c1ccncc1, -0.242, -0.241, >99
CS(=O)C1=C(O)N=C(O)C1=C1C=CNC=C1: CS(=O)C1C(=O)NC(=O)C1c1ccncc1, -1.395, -1.405, >99
CS(=O)C1C(=O)NC(O)=C1c1ccncc1: CS(=O)C1C(=O)NC(=O)C1c1ccncc1, -0.785, -0.764, >99
C=COC(C=CC=C(O)O)c1ccc(C#N)cc1: C=COC(C=CCC(=O)O)c1ccc(C#N)cc1, -0.904, -0.913, >99
OC(O)=CC=C(O)Br: O=C(O)CCC(=O)Br, -1.712, -1.711, >99
O=C(O)CC=C(O)Br: O=C(O)CCC(=O)Br, -0.875, -0.848, >99
O=C(Br)CC=C(O)O: O=C(O)CCC(=O)Br, -1.098, -1.068, >99
O=CC1COC(=C(O)O)C1: O=CC1COC(C(=O)O)C1, -1.074, -1.020, >99
O=C(O)C1CC(=CO)CO1: O=CC1COC(C(=O)O)C1, -0.349, -0.332, >99
OC=C1COC(=C(O)O)C1: O=CC1COC(C(=O)O)C1, -1.410, -1.352, >99
C#CCC=NOC(=C)O: C#CCC=NOC(C)=O, -0.953, -0.961, >99
N=C(Cl)C(O)NCCl: NC(Cl)C(=O)NCCl, -0.778, -0.801, >99
NC(Cl)=C(O)NCCl: NC(Cl)C(=O)NCCl, -0.949, -0.977, >99
NC(Cl)C(O)=NCCl: NC(Cl)C(=O)NCCl, -0.570, -0.593, >99
CP(C)OC(=O)C1=C2NC=NC(C#N)=C2C1: CP(C)OC(=O)C1Cc2c(C#N)ncnc21, -0.448, -0.435, >99
CP(C)OC(=O)C1=C2N=CNC(C#N)=C2C1: CP(C)OC(=O)C1Cc2c(C#N)ncnc21, -0.653, -0.630, >99
CP(C)OC(O)=C1Cc2c(C#N)ncnc21: CP(C)OC(=O)C1Cc2c(C#N)ncnc21, -0.777, -0.767, >99
CCC1=CCC(=S)S1: CCc1ccc(S)s1, -0.361, -0.383, >99